Computed positions (Å) and forces (eV/Å, ±0.009), a distorted molecule. Atoms in the order of the SMILES, hydrogens last

# N#Cc1ccc(CC(=O)/C=C\CCl)cc1

Energy above the relaxed shape: 6.343 eV

atom,x (Å),y (Å),z (Å),Fx (eV/Å),Fy (eV/Å),Fz (eV/Å)
N1,-5.207,-2.727,-0.243,-8.349,-5.053,-2.504
C2,-4.309,-2.175,0.031,7.974,4.924,2.192
C3,-3.140,-1.478,0.381,4.209,3.360,0.140
C4,-2.808,0.018,-0.071,-5.708,-9.201,1.372
C5,-1.811,0.605,0.442,3.789,4.787,-2.359
C6,-0.786,-0.108,1.011,1.404,1.254,2.665
C7,0.398,0.882,1.401,-1.230,-4.730,3.782
C8,1.195,1.133,0.220,-0.456,-0.746,0.304
O9,1.133,2.289,-0.091,1.430,1.747,-2.457
C10,1.860,-0.071,-0.473,7.519,19.768,-7.543
C11,2.980,0.209,-1.421,-7.068,3.749,5.981
C12,3.341,1.557,-1.884,2.882,-1.391,-0.172
Cl13,5.271,1.411,-2.036,-1.285,0.272,0.030
C14,-0.977,-1.423,1.478,3.331,3.247,0.115
C15,-2.077,-2.076,1.110,-3.831,0.251,-1.825
H16,-3.657,0.207,-0.569,-2.273,2.482,-2.159
H17,-1.647,1.635,-0.088,0.205,-1.466,1.794
H18,-0.058,1.702,2.048,1.062,-0.671,-1.540
H19,1.021,0.207,2.078,-0.489,0.980,-0.346
H20,1.676,-0.848,-0.206,-3.875,-16.265,5.209
H21,3.133,-0.590,-1.923,2.284,-5.077,-3.520
H22,3.222,2.354,-1.223,-0.411,0.875,1.117
H23,3.073,1.853,-2.868,-0.447,-0.160,-0.792
H24,-0.189,-1.810,2.126,-0.343,-0.381,-0.405
H25,-2.175,-3.070,1.315,-0.327,-2.553,0.921